Electron affinities of radicals, computed (gas phase, 298.15 K, machine-learned potential, ±2 kJ/mol)

{"radical": "CC#CC(C)C[O]", "anion": "CC#CC(C)C[O-]", "electron_affinity_kj_per_mol": 194.5}
{"radical": "CC#CC(C[O])CO", "anion": "CC#CC(C[O-])CO", "electron_affinity_kj_per_mol": 261.6}
{"radical": "CC#CCC(C[O])CC#N", "anion": "CC#CCC(C[O-])CC#N", "electron_affinity_kj_per_mol": 240.8}
{"radical": "CC#CCC([CH]C#N)CO", "anion": "CC#CCC([CH-]C#N)CO", "electron_affinity_kj_per_mol": 168.6}